Bonds broken and formed, computed (isolated molecules, 298.15 K, bond dissociation enthalpies in kcal/mol, ±0.5 kcal/mol)

CN(C)C=CF + OO (hydrogen peroxide) → O (water) + CN(C)C=C(O)F: ΔH -66.4 kcal/mol
  broken: H-C in CN(C)C=CF 113.3, O-O in OO (hydrogen peroxide) 50.1
  formed: H-O in O (water) 118.6, C-O in CN(C)C=C(O)F 111.2

CN(C)C=CN + Br (hydrogen bromide) → CBr (bromomethane) + CNC=CN: ΔH 0.9 kcal/mol
  broken: C-N in CN(C)C=CN 57.4, Br-H in Br (hydrogen bromide) 87.2
  formed: C-Br in CBr (bromomethane) 70.2, N-H in CNC=CN 73.5

CN(C)C=C[SiH3] + C (methane) → CC=C[SiH3] + CNC (dimethylamine): ΔH 7.8 kcal/mol
  broken: C-N in CN(C)C=C[SiH3] 96.0, C-H in C (methane) 104.7
  formed: C-C in CC=C[SiH3] 99.1, N-H in CNC (dimethylamine) 93.8

CN(C)C=Cc1ccc(N)cc1 + ClCl (chlorine) → Cl (hydrogen chloride) + CN(C)C=Cc1ccc(N)c(Cl)c1: ΔH -31.1 kcal/mol
  broken: H-C in CN(C)C=Cc1ccc(N)cc1 112.8, Cl-Cl in ClCl (chlorine) 57.8
  formed: H-Cl in Cl (hydrogen chloride) 103.0, C-Cl in CN(C)C=Cc1ccc(N)c(Cl)c1 98.7

CN(C)C=Cc1ccc([N+](=O)[O-])cc1 + CCl (chloromethane) → CC=CN(C)C + O=[N+]([O-])c1ccc(Cl)cc1: ΔH 5.8 kcal/mol
  broken: C-C in CN(C)C=Cc1ccc([N+](=O)[O-])cc1 120.3, C-Cl in CCl (chloromethane) 83.6
  formed: C-C in CC=CN(C)C 101.4, C-Cl in O=[N+]([O-])c1ccc(Cl)cc1 96.7

COC(=O)C=CC(C)(C)C + Br (hydrogen bromide) → CBr (bromomethane) + CC(C)(C)C=CC(=O)O: ΔH -4.9 kcal/mol
  broken: C-O in COC(=O)C=CC(C)(C)C 87.4, Br-H in Br (hydrogen bromide) 87.2
  formed: C-Br in CBr (bromomethane) 70.2, O-H in CC(C)(C)C=CC(=O)O 109.3